Computed electron affinities of radicals (gas phase, 298.15 K, machine-learned potential, ±2 kJ/mol):

radical                    anion                       electron affinity (kJ/mol)
[CH2]S(=O)(=O)CSCCN        [CH2-]S(=O)(=O)CSCCN        236.4
CS(=O)(=O)[CH]SCCN         CS(=O)(=O)[CH-]SCCN         235.0
[CH2]S(=O)(=O)CSCCO        [CH2-]S(=O)(=O)CSCCO        256.3
CS(=O)(=O)[CH]SCCO         CS(=O)(=O)[CH-]SCCO         250.0
CS(=O)(=O)CSCC[O]          CS(=O)(=O)CSCC[O-]          278.9
[CH2]S(=O)(=O)CSCCl        [CH2-]S(=O)(=O)CSCCl        253.9
CS(=O)(=O)[CH]SCCl         CS(=O)(=O)[CH-]SCCl         253.0
[CH2]S(=O)(=O)CSCS         [CH2-]S(=O)(=O)CSCS         252.1
CS(=O)(=O)[CH]SCS          CS(=O)(=O)[CH-]SCS          246.7
CS(=O)(=O)CSC[S]           CS(=O)(=O)CSC[S-]           289.3
[CH2]S(=O)CSCB(O)O         [CH2-]S(=O)CSCB(O)O         230.8
CS(=O)[CH]SCB(O)O          CS(=O)[CH-]SCB(O)O          233.0
CS(=O)CSCB([O])O           CS(=O)CSCB([O-])O           323.3
[CH2]S(=O)CSCCCl           [CH2-]S(=O)CSCCCl           215.3
CS(=O)[CH]SCCCl            CS(=O)[CH-]SCCCl            224.3
[CH2]S(=O)CSC[N+](=O)[O-]  [CH2-]S(=O)CSC[N+](=O)[O-]  234.0
CS(=O)[CH]SC[N+](=O)[O-]   CS(=O)[CH-]SC[N+](=O)[O-]   247.4
CSCB([O])O                 CSCB([O-])O                 301.3